Calculated positions (bohr) and forces (hartree/bohr, ±0.00018), distorted molecules. Atoms in the order of the SMILES, hydrogens last

**O[C@H](/C=C/C1CC1)[C@@H]1CO1**

Energy above the relaxed shape: 0.3506 hartree

atom x y z Fx Fy Fz
O1 -1.991 3.246 2.025 -0.0372 -0.0039 -0.0427
C2 -3.233 1.292 0.042 0.0303 0.0189 0.1512
C3 -1.655 -0.834 -0.191 0.1054 -0.0301 0.0567
C4 0.550 -0.620 1.344 -0.1661 -0.2471 -0.2534
C5 2.752 -3.391 0.754 -0.1778 0.0453 0.0309
C6 5.215 -3.088 0.814 0.1824 0.0798 -0.0180
C7 4.194 -4.035 3.256 -0.0605 -0.0591 0.0244
C8 -3.517 2.529 -2.133 -0.0142 0.0375 -0.1274
C9 -2.103 4.493 -3.649 0.0328 -0.0693 0.3769
O10 -4.205 4.936 -2.146 -0.0544 0.0929 -0.0037
H11 -3.121 4.739 1.649 0.0249 -0.0256 0.0101
H12 -4.862 0.905 1.173 -0.0248 -0.0031 -0.0077
H13 -2.133 -2.472 -1.503 0.0127 0.0250 0.0230
H14 1.647 0.109 2.319 0.1581 0.1564 0.1727
H15 1.649 -4.653 -0.323 -0.0021 -0.0194 -0.0091
H16 6.513 -4.364 -0.397 -0.0203 0.0209 0.0271
H17 6.085 -0.888 0.828 -0.0219 -0.0605 -0.0021
H18 4.133 -6.259 3.372 0.0095 0.0489 0.0065
H19 3.176 -3.079 5.054 0.0412 -0.0142 -0.0476
H20 -4.656 1.652 -3.387 -0.0396 -0.0478 -0.0384
H21 -1.788 4.744 -5.223 0.0307 0.0425 -0.2920
H22 -0.465 4.739 -2.243 -0.0089 0.0119 -0.0375

**C=CO[C@H](/C=C/C)B(O)O**

Energy above the relaxed shape: 0.0118 hartree

atom x y z Fx Fy Fz
C1 0.171 -4.815 -1.801 -0.0173 0.0180 -0.0045
C2 1.427 -4.595 0.329 0.0194 -0.0071 0.0281
O3 1.339 -2.728 2.114 0.0021 -0.0016 -0.0030
C4 -0.303 -0.645 1.683 -0.0007 0.0230 -0.0137
C5 0.666 1.157 -0.390 -0.0094 -0.0264 0.0204
C6 -0.818 2.133 -2.149 -0.0100 0.0199 -0.0130
C7 0.111 4.096 -4.009 -0.0421 -0.0344 -0.0362
B8 -0.650 0.912 4.307 0.0250 -0.0565 -0.0179
O9 0.185 -0.218 6.422 0.0023 0.0009 0.0159
O10 -1.716 3.127 4.393 -0.0202 0.0428 0.0059
H11 -1.117 -3.317 -2.370 0.0027 -0.0091 -0.0051
H12 0.395 -6.529 -2.829 -0.0002 -0.0046 -0.0094
H13 2.745 -6.056 0.959 -0.0047 0.0054 -0.0019
H14 -2.177 -1.344 1.111 0.0019 0.0001 -0.0001
H15 2.640 1.644 -0.305 0.0050 0.0020 0.0009
H16 -2.839 1.637 -2.260 0.0109 -0.0003 0.0018
H17 -0.180 3.340 -6.021 0.0009 0.0099 0.0259
H18 2.054 4.340 -3.867 0.0340 0.0120 0.0081
H19 -0.974 5.833 -3.930 0.0033 0.0038 0.0036
H20 1.013 -1.799 6.085 -0.0021 0.0018 -0.0030
H21 -2.081 3.826 2.768 -0.0006 0.0005 -0.0027

**C[C@H]1CC[C@@H](CF)C1=O**

Energy above the relaxed shape: 0.1277 hartree

atom x y z Fx Fy Fz
C1 -2.838 -2.754 -1.383 0.0422 0.0002 -0.0415
C2 -0.291 -2.696 -0.025 0.0580 0.0489 -0.0107
C3 1.970 -1.346 -1.625 -0.0152 -0.0864 -0.0319
C4 1.539 1.590 -1.263 0.1606 -0.0827 0.0138
C5 1.294 1.886 1.445 -0.0383 -0.0752 -0.0039
C6 -0.499 3.890 1.976 0.0533 0.0855 -0.0328
F7 -2.657 4.149 0.396 0.0335 -0.0162 0.0217
C8 -0.294 -0.593 2.119 0.0313 -0.0401 -0.0536
O9 -1.161 -1.102 4.080 -0.0280 0.0076 0.0680
H10 -2.909 -4.098 -3.002 0.0060 0.0078 0.0114
H11 -3.935 -3.459 0.012 -0.0545 -0.0170 0.0382
H12 -3.471 -0.918 -2.117 0.0033 -0.0037 0.0094
H13 0.467 -4.537 0.824 -0.0220 0.0254 -0.0122
H14 1.683 -2.253 -3.687 0.0076 0.0350 0.0364
H15 3.776 -2.450 -1.056 -0.0203 0.0363 -0.0004
H16 0.388 1.803 -2.632 -0.1092 0.0382 -0.0730
H17 3.286 2.308 -2.100 0.0023 0.0134 0.0082
H18 3.166 1.600 2.514 -0.0324 0.0212 -0.0128
H19 0.896 5.559 1.686 -0.0422 -0.0058 0.0059
H20 -0.876 3.671 3.834 -0.0360 0.0077 0.0597

**O=C1NC(=O)[C@H](c2ccc(Cl)cc2)[C@H]1[SiH3]**

Energy above the relaxed shape: 0.0883 hartree

atom x y z Fx Fy Fz
O1 -6.150 -2.652 3.224 -0.0374 -0.0379 0.0188
C2 -4.605 -1.302 2.389 0.0540 0.0457 -0.0218
N3 -5.076 1.102 1.493 -0.0613 0.0250 0.0069
C4 -3.137 2.669 0.759 0.0489 -0.1824 0.0485
O5 -3.137 4.528 -0.239 -0.0178 0.1619 -0.0697
C6 -0.638 1.006 1.133 -0.0566 -0.0083 0.0732
C7 1.013 0.775 -0.992 0.0830 0.0185 -0.0165
C8 0.101 0.410 -3.490 -0.1128 -0.0143 0.0976
C9 1.539 0.139 -5.389 0.1375 -0.0061 -0.1163
C10 4.405 0.411 -5.162 -0.1112 0.0019 0.0286
Cl11 6.260 0.212 -7.604 0.0279 -0.0049 -0.0414
C12 5.223 1.001 -2.832 0.0778 -0.0016 0.0413
C13 3.771 1.088 -0.631 -0.1133 -0.0207 -0.0970
C14 -1.792 -1.634 2.133 0.0081 0.0162 -0.0024
Si15 -0.342 -2.726 5.160 0.0024 -0.0013 -0.0076
H16 -6.936 1.718 1.563 0.0208 -0.0036 -0.0026
H17 0.161 1.910 2.890 0.0063 -0.0053 -0.0221
H18 -2.061 -0.039 -3.735 0.0423 0.0163 0.0052
H19 0.972 -0.184 -7.351 -0.0068 -0.0012 0.0106
H20 7.364 1.176 -2.557 -0.0321 0.0012 -0.0062
H21 4.327 1.578 1.089 0.0334 0.0171 0.0694
H22 -1.451 -3.055 0.725 0.0023 -0.0107 -0.0070
H23 2.364 -2.847 4.500 0.0025 0.0018 0.0072
H24 -1.285 -5.278 5.606 -0.0009 -0.0035 0.0067
H25 -0.964 -0.910 7.218 0.0031 -0.0038 -0.0033

**O=C(O)CC1=C[C@H]1c1ccc(C(F)(F)F)cc1**

Energy above the relaxed shape: 0.1044 hartree

atom x y z Fx Fy Fz
O1 8.254 0.613 -2.270 -0.0002 0.0001 0.0001
C2 7.834 0.955 -0.069 0.0006 -0.0003 -0.0003
O3 9.561 0.548 1.761 -0.0012 0.0005 0.0002
C4 5.379 1.864 1.056 0.0004 0.0000 0.0002
C5 3.455 2.451 -0.862 -0.0016 -0.0014 0.0007
C6 2.696 2.594 -3.175 -0.0021 -0.0012 0.0010
C7 0.709 3.120 -1.196 -0.0055 0.0069 0.0028
C8 -1.297 1.233 -0.612 0.1060 -0.0687 -0.0479
C9 -3.513 1.438 0.278 -0.0341 0.2871 0.0409
C10 -5.504 0.315 0.943 -0.0872 -0.1114 0.0232
C11 -5.100 -2.248 0.534 -0.0173 -0.0282 0.0044
C12 -7.112 -4.109 1.239 0.0019 -0.0045 -0.0014
F13 -7.006 -4.722 3.698 0.0001 0.0004 0.0005
F14 -6.913 -6.269 -0.059 -0.0010 -0.0010 -0.0001
F15 -9.433 -3.193 0.825 0.0002 0.0009 -0.0001
C16 -2.807 -3.083 -0.444 -0.0013 -0.0033 0.0002
C17 -0.925 -1.348 -1.013 0.0249 -0.0162 -0.0116
H18 11.073 -0.033 0.923 0.0006 -0.0003 -0.0004
H19 5.769 3.508 2.238 -0.0001 0.0002 0.0001
H20 4.682 0.408 2.344 -0.0001 0.0001 0.0000
H21 3.050 2.380 -5.160 0.0000 0.0002 -0.0003
H22 0.124 5.064 -0.872 -0.0019 -0.0003 0.0007
H23 -3.927 4.033 0.679 0.0113 -0.0644 -0.0102
H24 -7.292 0.961 1.689 0.0072 0.0083 -0.0020
H25 -2.505 -5.074 -0.772 -0.0001 0.0004 0.0001
H26 0.849 -2.000 -1.792 0.0008 -0.0040 -0.0008

**OC[C@H]1C=CCCC1**

Energy above the relaxed shape: 0.2181 hartree

atom x y z Fx Fy Fz
O1 3.195 2.919 -2.230 0.0540 0.0295 0.0166
C2 0.939 2.565 -3.325 -0.0149 -0.1259 -0.0423
C3 -0.477 0.394 -1.718 -0.0760 0.1015 -0.0013
C4 0.825 -1.881 -1.635 0.0597 -0.1141 0.1368
C5 1.312 -3.317 0.825 -0.3196 0.3587 -0.0577
C6 -0.087 -2.141 3.396 -0.0660 -0.0675 -0.1445
C7 -2.208 -0.166 2.625 -0.0381 -0.1554 0.0605
C8 -1.341 1.611 1.094 0.0720 0.1207 -0.1435
H9 4.175 1.386 -1.938 -0.0182 0.0087 -0.0059
H10 -0.143 4.232 -3.624 -0.0030 0.0133 0.0023
H11 1.181 1.303 -5.386 -0.0071 0.0446 0.0441
H12 -2.323 0.184 -2.731 0.0082 -0.0017 0.0045
H13 1.971 -2.847 -2.951 0.0033 0.0046 -0.0340
H14 2.486 -4.360 0.837 0.2698 -0.2567 0.0075
H15 1.231 -1.480 4.455 0.0813 0.0481 0.0736
H16 -0.810 -3.899 4.064 -0.0145 -0.0051 0.0208
H17 -2.888 0.416 4.322 -0.0192 0.0287 0.0546
H18 -3.930 -1.127 1.837 0.0178 -0.0020 0.0011
H19 0.401 2.526 1.780 -0.0038 -0.0022 0.0007
H20 -2.656 3.279 0.625 0.0143 -0.0279 0.0061